Bonds broken and formed, calculated (isolated molecules, 298.15 K, bond dissociation enthalpies in kJ/mol, ±1.9 kJ/mol)

COC1CCCO1 + N → CON + C1CCOC1; broken O-C in COC1CCCO1 375.8, N-H in N 448.6; formed O-N in CON 231.3, C-H in C1CCOC1 390.2; ΔH 824.4 - 621.5 = 202.9 kJ/mol